Calculated positions (Å), a relaxed molecule. Atoms in the order of the SMILES, hydrogens last

**C[C@H]1O[C@@H]1c1ccc([N+](=O)[O-])cc1**

atom  x (Å)   y (Å)   z (Å)
C1    2.126   1.288   -2.994
C2    1.736   0.551   -1.753
O3    2.349   0.984   -0.536
C4    0.941   1.180   -0.689
C5    0.057   0.383   0.194
C6    -1.281  0.746   0.341
C7    -2.135  -0.007  1.134
C8    -1.622  -1.120  1.781
N9    -2.515  -1.923  2.624
O10   -2.039  -2.897  3.188
O11   -3.682  -1.569  2.711
C12   -0.293  -1.499  1.665
C13   0.547   -0.737  0.866
H14   1.415   1.088   -3.795
H15   3.114   0.970   -3.327
H16   2.154   2.359   -2.804
H17   1.660   -0.530  -1.831
H18   0.650   2.216   -0.833
H19   -1.659  1.623   -0.166
H20   -3.174  0.254   1.262
H21   0.063   -2.367  2.197
H22   1.592   -0.993  0.769